**Conformers (computed, isolated molecules, atoms numbered as in the SMILES, hydrogens last, ±0.4 kJ/mol)**

**N[C@H](C(=O)OCS)C(F)(F)F**

conformer	shape	energy above the lowest (kJ/mol)
1	H12-N1-C2-C3 47°; N1-C2-C3-O4 -29°; C2-C3-O5-C6 178°; C3-O5-C6-S7 79°; O5-C6-S7-H17 -79°	0.00
2	H12-N1-C2-C3 169°; N1-C2-C3-O4 -33°; C2-C3-O5-C6 177°; C3-O5-C6-S7 -76°; O5-C6-S7-H17 80°	0.07
3	H12-N1-C2-C3 -178°; N1-C2-C3-O4 139°; C2-C3-O5-C6 -179°; C3-O5-C6-S7 78°; O5-C6-S7-H17 -80°	4.04
4	H12-N1-C2-C3 -150°; N1-C2-C3-O4 17°; C2-C3-O5-C6 -178°; C3-O5-C6-S7 78°; O5-C6-S7-H17 -81°	4.98
5	H12-N1-C2-C3 169°; N1-C2-C3-O4 -32°; C2-C3-O5-C6 177°; C3-O5-C6-S7 176°; O5-C6-S7-H17 74°	8.40

**COC(=O)c1cnc([Si](C)(C)C)o1**

conformer	shape	energy above the lowest (kJ/mol)
1	C1-O2-C3-O4 0°; O2-C3-C5-C6 0°; N7-C8-Si9-C10 -119°	0.00
2	C1-O2-C3-O4 0°; O2-C3-C5-C6 -180°; N7-C8-Si9-C10 15°	0.60
3	C1-O2-C3-O4 1°; O2-C3-C5-C6 1°; N7-C8-Si9-C10 43°	0.74
4	C1-O2-C3-O4 0°; O2-C3-C5-C6 180°; N7-C8-Si9-C10 -57°	1.38

**C[C@]1(S)C[C@H]2CCCN[C@H]2N[C@H](S)[C@H]1O**

conformer	shape	energy above the lowest (kJ/mol)
1	C1-C2-S3-H19 58°; N11-C12-S13-H33 -66°; C12-C14-O15-H35 -49°	0.00
2	C1-C2-S3-H19 -172°; N11-C12-S13-H33 -173°; C12-C14-O15-H35 77°	3.72
3	C1-C2-S3-H19 57°; N11-C12-S13-H33 90°; C12-C14-O15-H35 -49°	5.38
4	C1-C2-S3-H19 27°; N11-C12-S13-H33 -172°; C12-C14-O15-H35 68°	5.92
5	C1-C2-S3-H19 31°; N11-C12-S13-H33 51°; C12-C14-O15-H35 61°	10.04

**C[C@]1(S)C[C@H]2CCCN[C@@H]2N[C@H](S)[C@H]1O**

conformer	shape	energy above the lowest (kJ/mol)
1	C1-C2-S3-H19 -177°; N11-C12-S13-H33 58°; C12-C14-O15-H35 77°; C4 on C5 equatorial; N11 on C10 equatorial	0.00
2	C1-C2-S3-H19 -3°; N11-C12-S13-H33 -176°; C12-C14-O15-H35 70°; C4 on C5 equatorial; N11 on C10 equatorial	4.59
3	C1-C2-S3-H19 60°; N11-C12-S13-H33 69°; C12-C14-O15-H35 -39°; C4 on C5 equatorial; N11 on C10 equatorial	12.34
4	C1-C2-S3-H19 62°; N11-C12-S13-H33 175°; C12-C14-O15-H35 -53°; C4 on C5 equatorial; N11 on C10 equatorial	16.48
5	C1-C2-S3-H19 -173°; N11-C12-S13-H33 -148°; C12-C14-O15-H35 88°; C4 on C5 equatorial; N11 on C10 equatorial	17.62

**C[C@]1(S)C[C@H]2CCCN[C@@H]2N[C@@H](S)[C@H]1O**

conformer	shape	energy above the lowest (kJ/mol)
1	C1-C2-S3-H19 -167°; N11-C12-S13-H33 -71°; C12-C14-O15-H35 91°; C4 on C5 equatorial; N11 on C10 equatorial	0.00
2	C1-C2-S3-H19 177°; N11-C12-S13-H33 51°; C12-C14-O15-H35 100°; C4 on C5 equatorial; N11 on C10 equatorial	2.88
3	C1-C2-S3-H19 10°; N11-C12-S13-H33 -162°; C12-C14-O15-H35 93°; C4 on C5 equatorial; N11 on C10 equatorial	3.44
4	C1-C2-S3-H19 -175°; N11-C12-S13-H33 -155°; C12-C14-O15-H35 105°; C4 on C5 equatorial; N11 on C10 equatorial	10.84
5	C1-C2-S3-H19 14°; N11-C12-S13-H33 -161°; C12-C14-O15-H35 93°; C4 on C5 equatorial; N11 on C10 equatorial	15.86

**CO[C@H]1C(=O)NC(=O)[C@@H]1[N+](=O)[O-]**

conformer	shape	energy above the lowest (kJ/mol)
1	C1-O2-C3-C4 78°; C7-C9-N10-O11 -64°	0.00
2	C1-O2-C3-C4 167°; C7-C9-N10-O11 -64°	1.67
3	C1-O2-C3-C4 -54°; C7-C9-N10-O11 -66°	5.72